Dissociation curves, computed (isolated molecules, molecules kept rigid in the shapes that they have in contact, zero with the same shapes far apart, ±0.1 kcal/mol)

N#C/C=C/CF and c1ccsc1, C···S:

| distance (Å) | interaction energy (kcal/mol) |
| --- | --- |
| 3.32 | -2.9 |
| 3.52 | -4.9 |
| 3.72 | -5.4 |
| 3.92 | -5.1 |
| 4.12 | -4.6 |
| 4.42 | -3.7 |
| 4.72 | -2.8 |
| 5.22 | -1.8 |
| 5.72 | -1.2 |
| 6.72 | -0.6 |
| 7.72 | -0.3 |
| 9.72 | -0.1 |

CBr and [SiH4], Br···Si:

| distance (Å) | interaction energy (kcal/mol) |
| --- | --- |
| 3.36 | -0.8 |
| 3.56 | -1.6 |
| 3.76 | -1.8 |
| 3.96 | -1.7 |
| 4.16 | -1.5 |
| 4.46 | -1.1 |
| 4.76 | -0.8 |
| 5.26 | -0.4 |
| 5.76 | -0.2 |
| 6.76 | -0.1 |
| 7.76 | 0.0 |
| 9.76 | 0.0 |